Computed geometry (isolated molecules, Å, at the energy minimum)

**O=S(=O)(N[C@H]1CC[C@H](S)C1)[C@@H]1CCCc2n[nH]nc21, C11H18N4O2S2**

37
O=S(=O)(N[C@H]1CC[C@H](S)C1)[C@@H]1CCCc2n[nH]nc21 C11H18N4O2S2
N 1.74 0.08 -0.95
C 0.68 -0.08 -1.75
H 0.72 0.63 5.02
H -1.14 -1.87 -2.96
H 0.31 -0.71 -4.81
H 1.12 -1.26 0.90
C 0.49 1.48 3.01
H -2.01 -0.08 -4.51
N 0.15 -1.46 1.11
H 3.61 0.69 -1.50
H 1.56 1.35 2.82
H -1.54 -0.83 2.07
C -1.49 -0.90 -2.59
H -0.44 -1.58 4.02
S -0.64 -1.94 -0.23
H 1.01 3.43 4.26
H -2.54 -1.02 -2.32
N 2.67 0.48 -1.80
C 0.11 0.19 -4.23
C -0.31 0.95 1.82
C -0.69 -0.53 -1.34
C -0.49 -0.57 2.08
H -1.60 1.13 -3.31
H 1.14 -1.14 3.38
H -1.29 1.44 1.79
N 2.32 0.60 -3.07
C 1.04 0.24 -3.06
O 0.18 -2.93 -0.85
C 0.10 -0.81 3.48
O -1.99 -2.20 0.14
H 0.20 1.15 0.87
H 0.27 1.04 -4.88
S 0.16 3.24 3.25
H -0.94 0.82 4.47
H -1.21 0.26 -0.78
C 0.07 0.56 4.15
C -1.33 0.15 -3.70

Rotational constants (GHz): 0.465, 0.213, 0.176

**O=S(=O)(N[C@H]1CC[C@@H](S)C1)[C@H]1CCCc2n[nH]nc21, C11H18N4O2S2**

37
O=S(=O)(N[C@H]1CC[C@@H](S)C1)[C@H]1CCCc2n[nH]nc21 C11H18N4O2S2
O -2.15 1.65 0.60
N -0.44 -0.71 3.97
C -0.28 -0.40 -2.03
H -1.75 -1.09 -3.50
S -0.97 1.43 -0.18
C -0.94 -1.48 -2.89
C 1.08 -1.01 -1.63
N -0.42 -1.59 2.98
S -0.04 -3.62 -4.48
C -0.14 0.44 3.35
H 1.02 -1.40 -0.61
H 1.23 0.89 0.35
C 1.35 -2.14 -2.64
C -0.16 2.84 2.87
H 2.34 -2.09 -3.09
C 0.40 1.20 0.98
C -0.03 1.79 3.97
C 0.06 0.17 1.99
H -0.62 -2.56 3.14
C 0.74 2.53 1.68
H -1.20 2.89 2.54
H -0.96 -3.22 -5.36
N -1.16 0.01 -0.95
N -0.13 -1.13 1.77
C 0.23 -2.02 -3.68
H -0.12 0.50 -2.64
H 1.78 2.46 2.02
H 0.53 -1.30 -4.45
H 0.70 3.34 0.94
H 0.94 1.88 4.47
H -1.33 -2.27 -2.24
H -1.44 -0.73 -0.31
H 1.87 -0.26 -1.64
O -0.54 2.38 -1.15
H -0.79 1.91 4.74
H 0.10 3.82 3.27
H 1.27 -3.11 -2.14

Rotational constants (GHz): 0.644, 0.173, 0.151

**O=S(=O)(NC1CCC1)[C@H]1CCc2ocnc2N1, C10H15N3O3S**

32
O=S(=O)(NC1CCC1)[C@H]1CCc2ocnc2N1 C10H15N3O3S
H 1.15 -2.39 -0.27
C -1.75 1.23 -2.75
C -0.21 1.28 -2.82
H 2.94 -1.43 1.11
H -2.32 0.52 -0.65
H -3.46 -2.00 0.90
C 0.16 0.17 2.56
H -0.09 0.23 3.62
C -0.20 0.64 -1.41
O -2.09 -0.81 1.88
H 0.31 0.75 -3.62
H -2.30 2.06 -3.17
N -1.42 -2.37 0.43
S 2.20 0.23 -0.26
H 1.73 -1.18 3.14
H -2.14 0.29 -3.16
C 1.94 -0.99 1.05
H 0.93 2.03 -0.31
H 0.08 1.18 2.15
C -0.71 -0.77 1.83
H -0.19 -0.44 -1.49
C -1.63 1.15 -1.21
C -2.42 -1.78 1.02
O 3.15 1.18 0.22
H 0.15 2.30 -2.77
C -0.32 -1.71 0.95
N 0.79 1.03 -0.42
C 1.59 -0.38 2.41
H -1.62 2.15 -0.77
N 1.00 -2.02 0.66
H 2.33 0.40 2.63
O 2.44 -0.55 -1.44

Rotational constants (GHz): 0.537, 0.488, 0.321

**O=S(=O)(N[C@H]1CC[C@]23CNCC[C@@H]2CN[C@H]3C1)c1ccccn1, C16H24N4O2S**

47
O=S(=O)(N[C@H]1CC[C@]23CNCC[C@@H]2CN[C@H]3C1)c1ccccn1 C16H24N4O2S
C 0.89 0.18 -0.87
H -1.47 1.46 1.40
H -3.28 0.17 2.26
H -2.96 2.48 0.36
H 5.89 -1.83 1.60
H -3.84 -0.87 -0.51
C 5.21 0.16 2.07
C -3.17 -0.87 0.36
C -1.00 0.63 0.88
H -4.88 1.86 1.35
S 3.30 0.29 -1.98
H -0.10 2.03 -0.49
C -1.94 -0.07 -0.11
H -3.13 0.54 -1.81
H 4.35 2.13 2.20
N -3.50 1.83 -0.20
H 0.98 1.53 0.78
N 3.90 1.27 0.39
H -1.46 -3.16 -1.09
H 5.65 0.19 3.05
C 4.74 -0.96 0.01
C -2.58 1.02 -1.00
C -4.46 1.13 0.66
C 0.22 1.17 0.09
C -1.06 -1.19 -0.70
H 1.92 1.91 -1.48
H -3.54 -3.03 0.30
C 4.48 1.24 1.60
H -2.06 -2.59 1.19
H -0.42 -1.50 0.15
H -0.67 -0.07 1.65
N -1.97 -2.30 -0.94
N 1.83 0.93 -1.72
H -5.27 0.77 0.03
O 3.12 -1.06 -2.42
O 4.04 1.23 -2.75
H 0.48 -1.44 -2.23
H -0.57 -0.04 -2.48
H -4.77 -0.67 1.83
C -0.08 -0.66 -1.72
H 1.47 -0.54 -0.27
C -3.92 -0.11 1.43
C 5.34 -0.96 1.26
C -2.71 -2.33 0.34
C 4.05 0.19 -0.37
H 4.79 -1.80 -0.67
H -1.86 1.70 -1.45

Rotational constants (GHz): 0.482, 0.128, 0.123